Effects of one substituent, computed (gas phase, 298.15 K, ±0.5 kcal/mol):

Bond dissociation enthalpy:

substituent,molecule,product,bond dissociation enthalpy (kcal/mol)
isopropyl,CC(C)CNC(=O)NCN,CC(C)C[NH] + NCN[C]=O,93.5
aminomethyl,NCCNC(=O)NCN,[NH]CCN + NCN[C]=O,93.6
formyl,NCNC(=O)NCC=O,NCN[C]=O + [NH]CC=O,93.6
fluoro,NCNC(=O)NCF,NCN[C]=O + [NH]CF,93.8
methyl,CCNC(=O)NCN,CC[NH] + NCN[C]=O,93.9
ethyl,CCCNC(=O)NCN,CCC[NH] + NCN[C]=O,93.9
H,CNC(=O)NCN,C[NH] + NCN[C]=O,94.0
tert-butyl,CC(C)(C)CNC(=O)NCN,CC(C)(C)C[NH] + NCN[C]=O,94.0
acetyl,CC(=O)CNC(=O)NCN,CC(=O)C[NH] + NCN[C]=O,94.1
ethynyl,C#CCNC(=O)NCN,C#CC[NH] + NCN[C]=O,94.1
chloro,NCNC(=O)NCCl,NCN[C]=O + [NH]CCl,94.2
mercapto,NCNC(=O)NCS,NCN[C]=O + [NH]CS,94.3
vinyl,C=CCNC(=O)NCN,C=CC[NH] + NCN[C]=O,94.3
carboxy,NCNC(=O)NCC(=O)O,NCN[C]=O + [NH]CC(=O)O,94.4
cyclopropyl,NCNC(=O)NCC1CC1,NCN[C]=O + [NH]CC1CC1,94.5
carbamoyl,NCNC(=O)NCC(N)=O,NCN[C]=O + [NH]CC(N)=O,94.5
hydroxymethyl,NCNC(=O)NCCO,NCN[C]=O + [NH]CCO,94.7
methoxycarbonyl,COC(=O)CNC(=O)NCN,COC(=O)C[NH] + NCN[C]=O,94.8
methylthio,CSCNC(=O)NCN,CSC[NH] + NCN[C]=O,94.9
amino,NCNC(=O)NCN,[NH]CN + NCN[C]=O,94.9
nitro,NCNC(=O)NC[N+](=O)[O-],NCN[C]=O + [NH]C[N+](=O)[O-],95.0
phenyl,NCNC(=O)NCc1ccccc1,NCN[C]=O + [NH]Cc1ccccc1,95.0
cyano,N#CCNC(=O)NCN,N#CC[NH] + NCN[C]=O,95.1
acetoxy,CC(=O)OCNC(=O)NCN,CC(=O)OC[NH] + NCN[C]=O,95.3
bromo,NCNC(=O)NCBr,NCN[C]=O + [NH]CBr,95.3
trifluoromethyl,NCNC(=O)NCC(F)(F)F,NCN[C]=O + [NH]CC(F)(F)F,95.6
benzyl,NCNC(=O)NCCc1ccccc1,NCN[C]=O + [NH]CCc1ccccc1,96.0
methoxy,COCNC(=O)NCN,COC[NH] + NCN[C]=O,96.1
hydroxy,NCNC(=O)NCO,NCN[C]=O + [NH]CO,96.3
dimethylamino,CN(C)CNC(=O)NCN,CN(C)C[NH] + NCN[C]=O,96.7
methylsulfonyl,CS(=O)(=O)CNC(=O)NCN,CS(=O)(=O)C[NH] + NCN[C]=O,96.8
acetamido,CC(=O)NCNC(=O)NCN,CC(=O)NC[NH] + NCN[C]=O,98.1

Proton affinity:

substituent,molecule,product,proton affinity (kcal/mol)
cyano,N#Cc1nccc(C2CC2)n1,N#Cc1nccc(C2CC2)[nH+]1,206.3
trifluoromethyl,FC(F)(F)c1nccc(C2CC2)n1,FC(F)(F)c1nccc(C2CC2)[nH+]1,210.5
methylsulfonyl,CS(=O)(=O)c1nccc(C2CC2)n1,CS(=O)(=O)c1nccc(C2CC2)[nH+]1,215.6
H,c1cc(C2CC2)ncn1,c1cc(C2CC2)[nH+]cn1,218.6
formyl,O=Cc1nccc(C2CC2)n1,O=Cc1nccc(C2CC2)[nH+]1,218.8
4-fluorophenyl,Fc1ccc(-c2nccc(C3CC3)n2)cc1,Fc1ccc(-c2nccc(C3CC3)[nH+]2)cc1,222.3
amino,Nc1nccc(C2CC2)n1,Nc1nccc(C2CC2)[nH+]1,223.6
methoxycarbonyl,COC(=O)c1nccc(C2CC2)n1,COC(=O)c1nccc(C2CC2)[nH+]1,224.2
carbamoyl,NC(=O)c1nccc(C2CC2)n1,NC(=O)c1nccc(C2CC2)[nH+]1,225.6
benzyl,c1ccc(Cc2nccc(C3CC3)n2)cc1,c1ccc(Cc2nccc(C3CC3)[nH+]2)cc1,228.8
acetamido,CC(=O)Nc1nccc(C2CC2)n1,CC(=O)Nc1nccc(C2CC2)[nH+]1,231.3